A distorted molecule: calculated positions (Å) and forces (eV/Å, ±0.009); atoms in the order of the SMILES, hydrogens last

CC(=O)CNC(=O)[C@@H](N)c1ccc(Cl)cc1

Energy above the relaxed shape: 5.324 eV

29
positions, forces
C 3.661 -2.077 -2.440 2.418 -2.081 5.922
C 2.553 -2.022 -1.485 -0.821 -1.726 5.867
O 2.606 -2.685 -0.362 -0.569 2.412 -4.162
C 1.411 -1.092 -1.734 3.045 1.654 -6.200
N 0.416 -1.064 -0.820 1.482 -2.620 2.941
C -0.685 -0.474 -1.012 -6.274 5.820 -4.326
O -0.960 0.314 -2.075 1.503 -3.564 4.372
C -1.791 -0.554 0.120 2.742 4.140 -2.057
N -1.607 -1.684 0.840 -0.848 -1.601 5.515
C -1.498 0.821 0.951 -4.218 -1.570 -6.425
C -2.051 2.033 0.419 1.572 0.279 4.394
C -1.896 3.142 1.266 -4.000 3.182 -6.113
C -1.218 3.045 2.372 1.110 6.390 3.025
Cl -0.804 4.673 3.268 -0.694 -1.536 -0.823
C -0.582 2.040 2.815 -1.817 -7.004 -4.346
C -0.833 0.784 2.033 5.626 0.374 6.977
H 3.280 -2.386 -3.316 -0.247 -0.606 -3.515
H 4.236 -1.209 -2.242 0.322 1.310 -1.162
H 4.345 -2.841 -1.808 -1.332 0.987 -2.289
H 1.929 0.027 -2.024 -1.544 -2.807 0.992
H 1.034 -1.434 -2.856 0.513 0.971 2.552
H 0.481 -1.704 -0.013 0.122 0.503 -0.421
H -2.724 -0.404 -0.348 -1.103 0.143 -0.758
H -1.780 -2.555 0.408 -0.358 -0.685 -0.808
H -2.214 -1.647 1.738 1.527 -0.307 -1.950
H -2.659 2.107 -0.386 -1.388 -0.109 -2.553
H -2.309 4.257 0.966 0.932 -3.213 0.631
H -0.045 2.112 3.600 3.771 -0.122 5.183
H -0.212 -0.136 2.353 -1.472 1.387 -0.463